**Proton affinities of COC1CCCCC1C=O (calculated, gas phase, 298.15 K, from a machine-learned potential, ±2 kJ/mol)**

ion formed,atom,proton affinity (kJ/mol)
C[OH+]C1CCCCC1C=O,O,881